## Electron affinities of radicals (calculated, isolated molecules, 298.15 K, ±0.02 eV)

radical: anion; electron affinity (eV)
[NH]Cc1cccc(C=CCCN)c1: [NH-]Cc1cccc(C=CCCN)c1; 1.118
[NH]CCC=Cc1cccc(CN)c1: [NH-]CCC=Cc1cccc(CN)c1; 1.373
O=C(O)[CH]OC(=O)C=Cc1ccc(F)cc1: O=C(O)[CH-]OC(=O)C=Cc1ccc(F)cc1; 2.080
CC(=O)[CH]OC(=O)CC=O: CC(=O)[CH-]OC(=O)CC=O; 2.194
CN(C)C1C[CH]C(=O)C(C(N)=O)C1: CN(C)C1C[CH-]C(=O)C(C(N)=O)C1; 2.279
CS(=O)(=O)[C]1NC1COC1CCSCC1: CS(=O)(=O)[C-]1NC1COC1CCSCC1; 2.296
CS(=O)(=O)C1[N]C1COC1CCSCC1: CS(=O)(=O)C1[N-]C1COC1CCSCC1; 2.327
[CH2]C(=O)COC(=O)CC=O: [CH2-]C(=O)COC(=O)CC=O; 2.464
CN(C)C1CCC(=O)[C](C(N)=O)C1: CN(C)C1CCC(=O)[C-](C(N)=O)C1; 2.593
C=C(C)[CH]C(=O)C(=O)CC(F)(F)F: C=C(C)[CH-]C(=O)C(=O)CC(F)(F)F; 2.628
[CH2]S(=O)(=O)C1NC1COC1CCSCC1: [CH2-]S(=O)(=O)C1NC1COC1CCSCC1; 2.654
CC(=O)COC(=O)[CH]C=O: CC(=O)COC(=O)[CH-]C=O; 3.212
C=C(C)CC(=O)C(=O)[CH]C(F)(F)F: C=C(C)CC(=O)C(=O)[CH-]C(F)(F)F; 3.250
CN(C)C1CCC(=O)C(C([NH])=O)C1: CN(C)C1CCC(=O)C(C([NH-])=O)C1; 3.275
[O]C(=O)COC(=O)C=Cc1ccc(F)cc1: O=C([O-])COC(=O)C=Cc1ccc(F)cc1; 3.895